Reaction thermochemistry, computed (isolated molecules, 298.15 K, ±0.7 kcal/mol)

reaction: type, heat of reaction (kcal/mol), ΔG (kcal/mol)
- CC(=O)NCC(O)(O)C#N + C = CC + N#CC(O)(O)CNC=O: exchange of groups with methane, 10.0, 9.8
- CC(=O)NCC(O)(O)C#N + ClCl = N#CC(O)(O)CNC(=O)CCl + Cl: chlorination of a saturated carbon, -25.6, -24.3
- CC(=O)NCC(O)(O)C#N + O = CC(=O)NCC(O)(O)C(N)=O: addition of water to the C≡N bond, -25.0, -12.8
- CC(=O)NCC(O)(O)C#N + O = CC(=O)O + N#CC(O)(O)CN: hydrolysis of the C(=O)-N bond, 5.7, 4.3
- CC(=O)NCC(O)(O)CO = CC(=O)NCC(O)=CO + O: loss of water, 14.7, 2.9
- CC(=O)NCC(O)(O)CO = CC(=O)NC=C(O)CO + O: loss of water, 16.4, 4.6
- CC(=O)NCC(O)(O)CO + ClCl = O=C(CCl)NCC(O)(O)CO + Cl: chlorination of a saturated carbon, -27.2, -25.7
- CC(=O)NCC(O)(O)CO + C = CC(=O)NCC(C)(O)O + CO: exchange of groups with methane, 7.5, 5.0
- CC(=O)NCC(O)(O)c1ccco1 + O[N+](=O)[O-] = CC(=O)NCC(O)(O)c1ccc([N+](=O)[O-])o1 + O: nitration of the aromatic ring with nitric acid, -26.0, -24.4
- CC(=O)NCC(O)(O)c1ccco1 + C = CCNC(C)=O + OC(O)c1ccco1: exchange of groups with methane, 12.2, 8.3
- CC(=O)NCC(O)(O)c1ccco1 = CC(=O)NC=C(O)c1ccco1 + O: loss of water, 10.8, -0.5
- CC(=O)NCC(O)(O)c1ccco1 + C = CC(O)(O)c1ccco1 + CNC(C)=O: exchange of groups with methane, 8.2, 4.3